Distorted molecules: computed positions (Å) and forces (eV/Å, ±0.009); atoms in the order of the SMILES, hydrogens last

# Cl[C@@H]1C=CC2=CC=C[C@@H]21

Energy above the relaxed shape: 0.316 eV

atom x y z Fx Fy Fz
Cl1 0.518 -2.164 -1.269 0.269 -0.233 -0.183
C2 -0.425 -0.634 -1.432 -1.105 -1.510 0.613
C3 0.401 0.424 -2.002 0.867 1.862 3.081
C4 0.888 1.258 -1.011 -1.752 -1.972 -0.253
C5 0.325 0.824 0.282 0.525 -0.143 -1.562
C6 0.747 0.704 1.546 0.468 0.180 1.218
C7 -0.098 -0.354 2.179 1.816 1.336 0.381
C8 -0.902 -0.877 1.281 -1.621 -1.819 -1.135
C9 -0.790 -0.166 -0.019 0.181 1.965 0.246
H10 -1.288 -0.924 -2.029 0.074 0.087 0.014
H11 0.645 0.492 -2.998 0.467 0.039 -2.079
H12 1.579 2.033 -1.138 0.819 0.958 -0.239
H13 1.604 1.224 2.042 -0.981 -0.557 -0.576
H14 0.029 -0.658 3.192 -0.164 -0.146 0.530
H15 -1.640 -1.653 1.466 0.193 0.142 0.013
H16 -1.691 0.461 -0.123 -0.053 -0.193 -0.069

# O=C(CC(F)F)OCC(F)(F)F

Energy above the relaxed shape: 0.282 eV

atom x y z Fx Fy Fz
O1 0.351 1.665 0.133 0.024 0.009 0.004
C2 0.405 0.510 -0.196 -0.107 -0.107 -0.067
C3 1.558 -0.138 -0.909 0.300 1.124 -0.014
C4 2.856 0.621 -0.559 0.147 -6.725 0.717
F5 3.849 0.030 -1.328 -0.515 0.998 0.271
F6 3.171 0.245 0.739 -0.175 0.899 -0.665
O7 -0.596 -0.367 0.008 0.007 0.020 0.005
C8 -1.737 0.195 0.639 -0.025 0.036 0.014
C9 -2.764 -0.903 0.741 -0.006 -0.053 0.012
F10 -2.322 -1.935 1.459 -0.013 0.035 -0.014
F11 -3.119 -1.364 -0.457 0.001 0.012 0.012
F12 -3.859 -0.423 1.339 0.019 -0.006 -0.012
H13 1.391 -0.036 -1.981 -0.072 -0.025 -0.024
H14 1.615 -1.196 -0.670 0.289 0.105 0.082
H15 2.841 1.615 -0.659 0.118 3.698 -0.325
H16 -1.494 0.553 1.637 0.000 -0.004 -0.005
H17 -2.147 1.014 0.052 0.009 -0.013 0.009

# NCC[C@@H](CO)CC(=O)O

Energy above the relaxed shape: 5.339 eV

atom x y z Fx Fy Fz
N1 0.436 0.429 2.293 11.894 1.151 -9.611
C2 0.701 -0.865 1.279 -1.642 -0.912 4.685
C3 -0.537 -1.257 0.540 1.872 3.872 -3.273
C4 -1.001 -0.296 -0.722 8.480 6.370 7.193
C5 -1.370 1.210 -0.086 1.586 -1.407 -5.792
O6 -0.236 2.000 0.223 -3.233 3.196 -7.084
C7 -0.117 -0.249 -1.894 1.654 -3.345 0.494
C8 1.346 -0.011 -1.708 1.054 -9.256 -3.248
O9 2.142 -0.924 -2.056 -1.780 0.481 -0.334
O10 1.898 0.909 -1.171 -0.684 9.441 4.763
H11 1.518 0.606 2.655 -4.180 -0.568 -0.529
H12 -0.139 0.197 2.890 -6.712 -3.103 8.111
H13 0.931 -1.839 1.933 -0.080 2.241 -1.030
H14 1.532 -0.672 0.689 1.459 0.592 -0.945
H15 -1.314 -1.310 1.190 -2.437 -0.410 1.682
H16 -0.349 -2.127 0.032 0.361 -2.642 -0.694
H17 -1.788 -0.700 -0.882 -9.969 -4.514 -2.755
H18 -1.949 1.641 -0.958 0.931 0.257 0.917
H19 -2.042 1.182 0.661 -1.997 -0.482 3.027
H20 0.097 1.610 0.914 3.141 -3.302 6.870
H21 -0.086 -1.299 -2.340 -0.255 1.494 0.268
H22 -0.369 0.422 -2.612 -1.576 1.982 -2.189
H23 1.115 1.550 -0.802 2.111 -1.138 -0.531

# O=C[C@@H]1[C@@H]2[C@H](c3cccs3)[C@H]12

Energy above the relaxed shape: 0.415 eV

atom x y z Fx Fy Fz
O1 2.374 1.939 -1.135 0.207 0.203 0.108
C2 1.588 1.061 -0.863 0.167 0.526 -1.943
C3 0.736 0.484 -1.959 -0.427 -0.913 0.466
C4 -0.740 0.252 -1.826 -0.506 0.002 -0.594
C5 -0.838 -0.857 -0.816 0.500 1.646 -0.101
C6 -0.550 -0.552 0.611 0.853 -2.996 -1.105
C7 -0.951 0.411 1.417 -1.938 3.371 -1.029
C8 -0.507 0.354 2.717 0.733 0.231 2.991
C9 0.217 -0.760 2.964 1.043 -1.862 -0.403
S10 0.347 -1.732 1.493 0.185 0.573 1.043
C11 0.163 -0.942 -1.920 0.370 1.878 1.274
H12 1.511 0.697 0.125 -0.249 -0.609 1.268
H13 1.029 0.808 -2.962 0.087 0.038 0.415
H14 -1.485 0.577 -2.546 0.211 -0.203 0.237
H15 -1.672 -1.490 -0.988 -0.717 -0.553 0.045
H16 -1.540 1.259 1.048 0.192 -0.368 0.067
H17 -0.639 1.076 3.545 -0.235 -0.277 -0.951
H18 0.747 -1.137 3.854 -0.545 0.527 -0.532
H19 0.205 -1.632 -2.687 0.071 -1.213 -1.257

# C[Si](C)(C)/N=C/C=C/c1ccc([N+](=O)[O-])cc1

Energy above the relaxed shape: 0.484 eV

atom x y z Fx Fy Fz
C1 2.767 -1.121 -3.907 0.109 -0.112 -0.103
Si2 3.020 -1.342 -2.077 1.198 -0.904 -0.866
C3 4.721 -0.794 -1.565 0.156 -0.113 -0.078
C4 2.745 -3.128 -1.600 -0.049 0.009 0.060
N5 1.983 -0.226 -1.363 -5.543 -0.556 4.200
C6 0.930 -0.654 -0.546 3.362 1.680 -2.638
C7 -0.004 0.282 0.071 0.628 -0.036 -0.445
C8 -1.042 -0.145 0.808 -0.122 -0.097 0.092
C9 -2.042 0.699 1.460 0.009 -0.015 -0.009
C10 -3.228 0.113 1.919 0.019 0.036 0.006
C11 -4.215 0.873 2.529 0.024 -0.025 -0.024
C12 -3.997 2.232 2.686 0.008 -0.002 -0.007
N13 -5.033 3.046 3.329 -0.046 0.014 0.030
O14 -4.810 4.239 3.469 0.008 -0.011 -0.007
O15 -6.057 2.481 3.686 0.031 0.007 -0.010
C16 -2.829 2.847 2.259 0.004 0.005 -0.011
C17 -1.856 2.076 1.646 0.017 0.002 -0.007
H18 2.897 -0.076 -4.190 0.003 0.001 0.024
H19 1.761 -1.424 -4.201 -0.003 -0.009 -0.003
H20 3.481 -1.718 -4.477 -0.028 0.004 -0.032
H21 4.887 0.249 -1.838 -0.030 -0.013 0.003
H22 4.856 -0.885 -0.487 -0.004 -0.003 0.008
H23 5.488 -1.397 -2.053 0.049 0.004 0.021
H24 2.887 -3.287 -0.529 -0.004 -0.004 -0.002
H25 1.743 -3.471 -1.862 -0.011 -0.012 -0.007
H26 3.455 -3.770 -2.123 0.016 0.002 -0.013
H27 0.736 -1.714 -0.321 0.248 0.178 -0.207
H28 0.181 1.332 -0.119 -0.012 -0.009 0.009
H29 -1.180 -1.216 0.923 -0.009 0.009 -0.002
H30 -3.378 -0.948 1.787 -0.005 -0.028 0.003
H31 -5.136 0.435 2.877 -0.015 -0.005 0.011
H32 -2.697 3.906 2.413 -0.002 0.006 0.000
H33 -0.938 2.545 1.324 -0.008 -0.001 0.000

# CO/C=C\[C@@H]1C[C@H]1N(C)C

Energy above the relaxed shape: 4.119 eV

atom x y z Fx Fy Fz
C1 2.397 2.674 -2.360 1.551 5.037 5.846
O2 1.695 1.893 -1.404 -0.751 1.831 -0.079
C3 2.214 0.702 -1.319 -1.049 -7.185 1.722
C4 1.698 -0.407 -0.526 -0.111 3.763 -1.655
C5 0.613 0.021 0.424 3.463 -13.111 -0.229
C6 0.642 -0.788 1.746 0.817 -2.042 -5.136
C7 -0.421 -1.005 0.743 0.801 -0.763 0.063
N8 -1.684 -0.625 1.047 -3.343 3.351 1.184
C9 -2.417 -0.105 -0.072 -1.705 -4.921 -0.985
C10 -2.492 -1.508 1.933 0.353 4.380 -1.784
H11 2.099 3.819 -2.115 0.143 -2.617 -0.889
H12 2.208 2.465 -3.325 -0.448 -1.119 -3.210
H13 3.481 2.751 -1.998 -1.160 -0.691 -1.246
H14 2.862 0.401 -2.096 1.040 0.038 -0.739
H15 1.881 -1.519 -0.662 0.382 1.900 0.005
H16 0.480 0.901 0.477 -2.317 11.453 0.767
H17 1.339 -1.566 1.841 1.142 -0.807 -0.320
H18 0.500 -0.379 2.602 -1.602 3.002 5.078
H19 -0.413 -1.924 0.173 0.658 -0.503 -0.432
H20 -3.382 0.271 0.156 -0.598 0.775 0.754
H21 -2.835 -1.133 -0.768 1.299 2.413 1.085
H22 -1.887 0.541 -0.704 0.916 0.728 -0.695
H23 -1.938 -1.643 2.759 1.865 -0.740 3.003
H24 -2.537 -2.334 1.378 -1.239 -3.994 -1.680
H25 -3.423 -1.030 2.224 -0.106 -0.178 -0.430

# N#CCCC(=O)/N=C\c1cccs1

Energy above the relaxed shape: 0.454 eV

atom x y z Fx Fy Fz
N1 -2.323 1.678 -0.681 0.187 -0.741 -0.588
C2 -1.927 0.934 -1.484 0.233 0.655 -0.015
C3 -1.264 0.108 -2.528 -1.145 0.369 0.657
C4 0.016 -0.447 -2.057 2.128 -0.919 1.328
C5 -0.180 -1.497 -0.953 -0.029 -0.334 0.218
O6 -1.270 -1.967 -0.705 0.376 0.175 -0.061
N7 1.005 -1.998 -0.357 -1.831 -0.725 -2.895
C8 1.570 -1.517 0.625 1.204 1.783 2.820
C9 1.110 -0.335 1.440 1.028 -2.439 -1.498
C10 -0.112 0.223 1.467 0.984 2.845 2.523
C11 -0.110 1.349 2.392 0.815 -0.575 -0.072
C12 1.139 1.527 3.019 -2.423 0.088 -0.930
S13 2.226 0.376 2.473 1.361 0.050 0.553
H14 -1.079 0.689 -3.402 -0.150 0.659 -0.576
H15 -1.934 -0.692 -2.779 -0.365 -0.375 -0.194
H16 0.570 -0.973 -2.852 -0.264 0.315 0.100
H17 0.703 0.322 -1.647 -0.365 -0.288 -0.327
H18 2.514 -1.989 0.944 -0.353 0.239 -0.019
H19 -0.938 -0.067 0.942 -1.870 -0.732 -1.182
H20 -0.983 1.967 2.573 0.230 -0.078 0.007
H21 1.372 2.302 3.722 0.252 0.027 0.151

# c1cnc(-c2ccncc2)nc1

Energy above the relaxed shape: 6.560 eV

atom x y z Fx Fy Fz
C1 -1.881 -2.385 -1.170 -0.314 -8.363 -10.177
C2 -0.697 -2.078 -1.759 0.252 -5.245 -4.354
N3 0.160 -1.339 -1.208 3.923 -0.332 -3.139
C4 -0.266 -0.578 -0.345 -5.652 5.975 8.520
C5 0.464 0.542 0.234 0.793 2.489 3.167
C6 1.723 0.920 -0.288 -2.954 0.224 3.432
C7 2.556 1.809 0.261 -12.346 2.188 8.486
N8 2.060 2.753 1.318 -0.160 -4.022 -2.247
C9 0.815 2.383 1.819 1.841 0.123 -0.218
C10 -0.022 1.318 1.515 2.519 -1.915 -5.543
N11 -1.629 -0.563 0.417 2.995 -5.125 -5.643
C12 -2.258 -1.806 -0.190 -5.003 10.969 15.119
H13 -2.612 -3.229 -1.553 1.933 1.615 0.306
H14 -0.350 -2.727 -2.665 -0.656 1.373 1.557
H15 2.110 0.466 -1.059 1.520 -2.859 -4.211
H16 3.338 2.008 -0.107 10.979 2.850 -4.688
H17 0.588 2.981 2.653 -0.643 0.879 0.827
H18 -1.018 1.073 1.819 -0.035 0.220 0.748
H19 -3.154 -1.869 0.529 1.007 -1.046 -1.942